Deprotonation enthalpies, computed (gas phase, 298.15 K, machine-learned potential, ±1.9 kJ/mol)

**CP(C)C(O)(O)CO**

ion formed,atom,deprotonation enthalpy (kJ/mol)
CP(C)C([O-])(O)CO,O,1448.8

**CP(C)CC(O)O**

ion formed,atom,deprotonation enthalpy (kJ/mol)
CP(C)CC([O-])O,O,1505.9

**CSCC(O)(O)C(N)=O**

ion formed,atom,deprotonation enthalpy (kJ/mol)
CSCC(O)(O)C([NH-])=O,N,1446.6
CSCC([O-])(O)C(N)=O,O,1468.3

**CSCC(O)(O)SC**

ion formed,atom,deprotonation enthalpy (kJ/mol)
CSCC([O-])(O)SC,O,1443.7

**CSCC(O)O**

ion formed,atom,deprotonation enthalpy (kJ/mol)
CSCC([O-])O,O,1499.9

**N#CCC(O)(O)CCO**

ion formed,atom,deprotonation enthalpy (kJ/mol)
N#CCC([O-])(O)CCO,O,1441.5
N#C[CH-]C(O)(O)CCO,C,1507.1